## Computed vibrations of CC(=O)COC(=O)c1cccc(CN)c1, C11H13NO3 (isolated molecules, harmonic)

Harmonic vibrations (cm^-1): 21, 26, 36, 45, 92, 131, 158, 173, 175, 244, 276, 278, 290, 332, 413, 432, 458, 477, 494, 506, 567, 604, 687, 703, 762, 775, 790, 832, 850, 864, 915, 938, 958, 998, 1006, 1010, 1018, 1044, 1080, 1101, 1112, 1141, 1179, 1185, 1221, 1264, 1291, 1303, 1319, 1339, 1349, 1381, 1395, 1421, 1457, 1475, 1483, 1485, 1513, 1524, 1634, 1656, 1662, 1775, 1780, 3003, 3049, 3060, 3090, 3122, 3153, 3169, 3190, 3191, 3205, 3221, 3503, 3592
Zero-point energy: 142.2 kcal/mol
Entropy at 298.15 K (vibrations below 60 cm^-1 counted as 60): 512.8 J/(mol K)
Rotational constants (GHz): 1.543, 0.256, 0.242